Conformers, computed (isolated molecules, atoms numbered as in the SMILES, hydrogens last, ±0.4 kJ/mol)

O=C(Nc1cccnc1)N[C@H]1CN[C@H](O)[C@@H](COC2CCC2)C1

conformer: shape | ΔE (kJ/mol)
1: O1-C2-N3-C4 6°; C2-N3-C4-C5 -7°; O1-C2-N10-C11 -160°; C2-N10-C11-C12 -73°; N13-C14-O15-H35 -176°; hydrogen bond N3-H···N13 1.91 Å; hydrogen bond O15-H···O18 2.10 Å | 0.0
2: O1-C2-N3-C4 0°; C2-N3-C4-C5 -6°; O1-C2-N10-C11 9°; C2-N10-C11-C12 73°; N13-C14-O15-H35 51°; N10 on C11 equatorial; O15 on C14 equatorial; C17 on C16 equatorial | 2.7
3: O1-C2-N3-C4 176°; C2-N3-C4-C5 -128°; O1-C2-N10-C11 -6°; C2-N10-C11-C12 80°; N13-C14-O15-H35 47°; N10 on C11 equatorial; O15 on C14 equatorial; C17 on C16 equatorial | 8.7
4: O1-C2-N3-C4 179°; C2-N3-C4-C5 -131°; O1-C2-N10-C11 -6°; C2-N10-C11-C12 165°; N13-C14-O15-H35 -157°; N10 on C11 equatorial; O15 on C14 equatorial; C17 on C16 equatorial; hydrogen bond O15-H···O18 1.89 Å | 11.7
5: O1-C2-N3-C4 4°; C2-N3-C4-C5 -20°; O1-C2-N10-C11 10°; C2-N10-C11-C12 -66°; N13-C14-O15-H35 49°; N10 on C11 equatorial; O15 on C14 equatorial; C17 on C16 equatorial | 17.6

O=C(Nc1cccnc1)N[C@H]1CN[C@@H](O)[C@@H](COC2CCC2)C1

1: O1-C2-N3-C4 -2°; C2-N3-C4-C5 4°; O1-C2-N10-C11 -8°; C2-N10-C11-C12 81°; N13-C14-O15-H35 -44°; N10 on C11 equatorial; O15 on C14 axial; C17 on C16 equatorial | 0.0
2: O1-C2-N3-C4 -1°; C2-N3-C4-C5 16°; O1-C2-N10-C11 -11°; C2-N10-C11-C12 160°; N13-C14-O15-H35 -51°; N10 on C11 equatorial; O15 on C14 axial; C17 on C16 equatorial | 1.0
3: O1-C2-N3-C4 174°; C2-N3-C4-C5 57°; O1-C2-N10-C11 0°; C2-N10-C11-C12 83°; N13-C14-O15-H35 154°; N10 on C11 equatorial; O15 on C14 axial; C17 on C16 equatorial; hydrogen bond O15-H···O18 1.89 Å | 3.6
4: O1-C2-N3-C4 -3°; C2-N3-C4-C5 -165°; O1-C2-N10-C11 -12°; C2-N10-C11-C12 159°; N13-C14-O15-H35 -46°; N10 on C11 equatorial; O15 on C14 axial; C17 on C16 equatorial | 5.8
5: O1-C2-N3-C4 0°; C2-N3-C4-C5 -3°; O1-C2-N10-C11 157°; C2-N10-C11-C12 174°; N13-C14-O15-H35 -53°; N10 on C11 equatorial; O15 on C14 axial; C17 on C16 equatorial | 9.2

O=C(Nc1cccnc1)Nc1cncnn1

1: O1-C2-N3-C4 0°; C2-N3-C4-C5 0°; O1-C2-N10-C11 180°; C2-N10-C11-C12 180°; hydrogen bond N3-H···N16 1.88 Å | 0.0
2: O1-C2-N3-C4 0°; C2-N3-C4-C5 179°; O1-C2-N10-C11 -180°; C2-N10-C11-C12 -180°; hydrogen bond N3-H···N16 1.88 Å | 4.3
3: O1-C2-N3-C4 0°; C2-N3-C4-C5 -1°; O1-C2-N10-C11 1°; C2-N10-C11-C12 0° | 12.9
4: O1-C2-N3-C4 -178°; C2-N3-C4-C5 53°; O1-C2-N10-C11 1°; C2-N10-C11-C12 7° | 16.5
5: O1-C2-N3-C4 2°; C2-N3-C4-C5 179°; O1-C2-N10-C11 1°; C2-N10-C11-C12 -2° | 18.6

O=C(Nc1cccnc1)Nc1ncnc2ccc(CO)nc12

1: O1-C2-N3-C4 1°; C2-N3-C4-C5 1°; O1-C2-N10-C11 -178°; C2-N10-C11-N12 -2°; C17-C18-C19-O20 1°; hydrogen bond N3-H···N12 1.88 Å | 0.0
2: O1-C2-N3-C4 1°; C2-N3-C4-C5 180°; O1-C2-N10-C11 -180°; C2-N10-C11-N12 0°; C17-C18-C19-O20 -179°; hydrogen bond N3-H···N12 1.88 Å; hydrogen bond O20-H···N21 2.05 Å | 3.1
3: O1-C2-N3-C4 0°; C2-N3-C4-C5 -179°; O1-C2-N10-C11 -179°; C2-N10-C11-N12 -1°; C17-C18-C19-O20 0°; hydrogen bond N3-H···N12 1.88 Å | 5.2
4: O1-C2-N3-C4 1°; C2-N3-C4-C5 -1°; O1-C2-N10-C11 -180°; C2-N10-C11-N12 -1°; C17-C18-C19-O20 160°; hydrogen bond N3-H···N12 1.88 Å | 14.4

O=C(Nc1cccnc1)Nc1nnc(C/C=N/O)[nH]1

1: O1-C2-N3-C4 -1°; C2-N3-C4-C5 1°; O1-C2-N10-C11 180°; C2-N10-C11-N12 2°; N13-C14-C15-C16 -124°; hydrogen bond N3-H···N12 1.88 Å | 0.0
2: O1-C2-N3-C4 -2°; C2-N3-C4-C5 -179°; O1-C2-N10-C11 178°; C2-N10-C11-N12 4°; N13-C14-C15-C16 -151°; hydrogen bond N3-H···N12 1.87 Å; hydrogen bond N19-H···N17 2.16 Å | 1.0
3: O1-C2-N3-C4 1°; C2-N3-C4-C5 -14°; O1-C2-N10-C11 1°; C2-N10-C11-N12 178°; N13-C14-C15-C16 121°; hydrogen bond N19-H···O1 2.09 Å | 2.8
4: O1-C2-N3-C4 0°; C2-N3-C4-C5 -179°; O1-C2-N10-C11 -179°; C2-N10-C11-N12 1°; N13-C14-C15-C16 -125°; hydrogen bond N3-H···N12 1.88 Å | 3.9

O=C(Nc1cccnc1)Nc1nnc(C/C=N\O)[nH]1

1: O1-C2-N3-C4 2°; C2-N3-C4-C5 -6°; O1-C2-N10-C11 -179°; C2-N10-C11-N12 -2°; N13-C14-C15-C16 118°; hydrogen bond N3-H···N12 1.87 Å; hydrogen bond N19-H···O18 2.13 Å | 0.0
2: O1-C2-N3-C4 0°; C2-N3-C4-C5 -179°; O1-C2-N10-C11 179°; C2-N10-C11-N12 2°; N13-C14-C15-C16 -118°; hydrogen bond N3-H···N12 1.87 Å; hydrogen bond N19-H···O18 2.13 Å | 3.8
3: O1-C2-N3-C4 179°; C2-N3-C4-C5 57°; O1-C2-N10-C11 1°; C2-N10-C11-N12 -180°; N13-C14-C15-C16 117°; hydrogen bond N19-H···O1 2.12 Å; hydrogen bond N19-H···O18 2.23 Å | 7.3
4: O1-C2-N3-C4 1°; C2-N3-C4-C5 -175°; O1-C2-N10-C11 -2°; C2-N10-C11-N12 -176°; N13-C14-C15-C16 117°; hydrogen bond N19-H···O1 2.14 Å; hydrogen bond N19-H···O18 2.20 Å | 10.1